**Reaction energies (calculated, gas phase, 298.15 K, machine-learned potential, ±0.8 kcal/mol)**

| reaction | type | heat of reaction (kcal/mol) | Gibbs energy of reaction (kcal/mol) |
| --- | --- | --- | --- |
| C[Si](C)(C)COC(=O)CC(F)(F)F + C -> CC(=O)OC[Si](C)(C)C + CC(F)(F)F | exchange of groups with methane | -2.6 | -5.7 |
| C[Si](C)(C)COC(=O)CC(F)(F)F + C -> CCC(=O)OC[Si](C)(C)C + FC(F)F | exchange of groups with methane | 5.5 | 2.7 |
| C[Si](C)(C)COC(=O)CC(F)(F)F + O -> C[Si](C)(C)CO + O=C(O)CC(F)(F)F | hydrolysis of the C(=O)-O bond | 6.5 | 3.8 |
| C[Si](C)(C)COC(=O)CC(F)(F)F + ClCl -> C[Si](C)(C)C(Cl)OC(=O)CC(F)(F)F + Cl | chlorination of a saturated carbon | -30.0 | -29.6 |
| C[Si](C)(C)COC(=O)CC(F)(F)F + ClCl -> C[Si](C)(CCl)COC(=O)CC(F)(F)F + Cl | chlorination of a saturated carbon | -25.7 | -24.8 |
| O=C(CC(F)(F)F)OCCO + C -> CCC(F)(F)F + O=COCCO | exchange of groups with methane | 4.2 | 2.1 |
| O=C(CC(F)(F)F)OCCO + ClCl -> O=C(CC(F)(F)F)OCC(O)Cl + Cl | chlorination of a saturated carbon | -33.3 | -32.1 |
| O=C(CC(F)(F)F)OCCO + O -> O=C(O)CC(F)(F)F + OCCO | hydrolysis of the C(=O)-O bond | 3.9 | 2.1 |
| O=C(CC(F)(F)F)OCCO -> C=COC(=O)CC(F)(F)F + O | loss of water | 9.3 | -2.3 |
| O=C(CC(F)(F)F)OCCO + ClCl -> O=C(CC(F)(F)F)OC(Cl)CO + Cl | chlorination of a saturated carbon | -28.6 | -27.9 |
| O=C(CC(F)(F)F)OCCO + C -> CCOC(=O)CC(F)(F)F + CO | exchange of groups with methane | 5.4 | 2.9 |
| O=C(CC(F)(F)F)OCCO -> O=CCOC(=O)CC(F)(F)F + [H][H] | loss of hydrogen from the alcohol | 20.4 | 11.6 |
| CNC(=O)CC=[N+]=[N-] + ClCl -> [N-]=[N+]=CCC(=O)NCCl + Cl | chlorination of a saturated carbon | -28.2 | -26.5 |
| CNC(=O)CC=[N+]=[N-] + C -> CC=[N+]=[N-] + CNC(C)=O | exchange of groups with methane | 1.4 | -1.7 |
| CNC(=O)CC=[N+]=[N-] + O -> CN + [N-]=[N+]=CCC(=O)O | hydrolysis of the C(=O)-N bond | 6.4 | 6.0 |
| CNC(=O)CC=[N+]=[N-] + O -> CNC(=O)CCO + N#N | exchange of diazo nitrogen for water | -61.9 | -60.2 |
| CNC(=O)CC=[N+]=[N-] + ClCl -> CNC(=O)C(Cl)C=[N+]=[N-] + Cl | chlorination of a saturated carbon | -29.6 | -28.7 |
| CNC(=O)CC=[N+]=[N-] + C -> C=[N+]=[N-] + CCC(=O)NC | exchange of groups with methane | 1.4 | 0.3 |
| CC(=O)OC1CC(=O)N(OC(C)=O)C1 + C -> CC + CC(=O)ON1CC(OC=O)CC1=O | exchange of groups with methane | 11.3 | 11.0 |
| CC(=O)OC1CC(=O)N(OC(C)=O)C1 + ClCl -> CC(=O)ON1CC(Cl)(OC(C)=O)CC1=O + Cl | chlorination of a saturated carbon | -26.4 | -25.0 |
| CC(=O)OC1CC(=O)N(OC(C)=O)C1 + O -> CC(=O)O + CC(=O)ON1CC(O)CC1=O | hydrolysis of the C(=O)-O bond | 2.9 | 1.9 |
| CC(=O)OC1CC(=O)N(OC(C)=O)C1 + ClCl -> CC(=O)OC1CN(OC(C)=O)C(=O)C1Cl + Cl | chlorination of a saturated carbon | -24.7 | -24.2 |
| C[Si](C)(C)C12CCCC1C(CCO)C2 + [H][H] -> CC(CCO)C1CCCC1[Si](C)(C)C | opening of the four-membered ring with hydrogen | -28.2 | -20.3 |
| C[Si](C)(C)C12CCCC1C(CCO)C2 -> C[Si](C)(C)C12CCCC1C(CC=O)C2 + [H][H] | loss of hydrogen from the alcohol | 15.8 | 7.3 |
| C[Si](C)(C)C12CCCC1C(CCO)C2 + [H][H] -> C[Si](C)(C)C1(CCCCO)CCCC1 | opening of the four-membered ring with hydrogen | -25.4 | -17.9 |
| C[Si](C)(C)C12CCCC1C(CCO)C2 + ClCl -> C[Si](C)(C)C12CCCC1C(C(Cl)CO)C2 + Cl | chlorination of a saturated carbon | -34.2 | -33.1 |
| C[Si](C)(C)C12CCCC1C(CCO)C2 -> C=CC1CC2([Si](C)(C)C)CCCC12 + O | loss of water | 8.6 | -2.6 |
| C[Si](C)(C)C12CCCC1C(CCO)C2 + C -> CCC1CC2([Si](C)(C)C)CCCC12 + CO | exchange of groups with methane | 5.3 | 3.4 |
| C[Si](C)(C)C12CCCC1C(CCO)C2 + ClCl -> C[Si](C)(C)C12CC(Cl)CC1C(CCO)C2 + Cl | chlorination of a saturated carbon | -31.9 | -31.3 |
| C[Si](C)(C)C12CCCC1C(CCO)C2 + C -> CC1CC2([Si](C)(C)C)CCCC12 + CCO | exchange of groups with methane | 2.8 | 0.6 |